# Reaction enthalpies from bond strengths (calculated, isolated molecules, 298.15 K, bond dissociation enthalpies in kJ/mol, from a machine-learned potential, ±2 kJ/mol)

COC(C(=O)O)C(=O)O + [H][H] (hydrogen) -> O=C(O)C(O)C(=O)O + C (methane); broken O-C in COC(C(=O)O)C(=O)O 368.3, H-H in [H][H] (hydrogen) 435.4; formed O-H in O=C(O)C(O)C(=O)O 477.4, C-H in C (methane) 438.0; ΔH 803.7 - 915.4 = -111.7 kJ/mol